Geometry, computed (isolated molecules, Å, at the energy minimum):

COCc1snnc1NCNc1ccccc1C(F)(F)F, C12H13F3N4OS

Rotational constants (GHz): 0.405, 0.249, 0.211

34
COCc1snnc1NCNc1ccccc1C(F)(F)F C12H13F3N4OS
H 2.211 0.363 -2.474
C -0.795 -1.259 -2.456
C -2.485 -0.023 0.590
C 2.090 0.764 2.038
C -0.353 1.815 1.273
F 2.391 -1.859 2.542
H -1.068 0.338 -3.846
C -0.276 0.443 1.557
H 0.657 3.689 1.159
C 0.760 2.635 1.380
H 1.266 -0.330 -1.132
H -2.906 0.946 0.844
C -0.266 -0.110 -3.259
N -1.912 -2.355 -0.765
C 1.991 2.120 1.766
O 0.218 0.924 -2.424
C 0.982 -0.070 1.932
H 1.688 1.392 -1.114
N -1.406 -0.355 1.499
C 1.147 -1.537 2.189
S -0.483 -2.904 -2.683
H 0.515 -0.447 -3.947
H -1.239 -1.348 1.541
F 0.335 -1.980 3.160
C -1.608 -1.160 -1.345
H -1.546 0.804 -1.074
C 1.413 0.558 -1.752
H 3.038 0.337 2.331
N -1.395 -3.377 -1.370
H 2.857 2.759 1.851
F 0.852 -2.264 1.093
N -2.121 0.013 -0.817
H -3.255 -0.774 0.729
H -1.297 2.251 0.983

COCn1cccc1COc1cnc2nc(B(O)O)c(C)cc2c1, C16H18BN3O4

Rotational constants (GHz): 0.602, 0.100, 0.092

42
COCn1cccc1COc1cnc2nc(B(O)O)c(C)cc2c1 C16H18BN3O4
C 1.615 0.737 -1.831
C -1.970 3.492 0.065
H -0.802 -4.729 0.414
H 1.939 -6.263 0.074
H -4.008 4.088 0.395
H 0.399 0.405 1.336
C 2.541 -5.534 0.625
H -3.727 6.433 -2.178
C 1.582 -3.789 -0.613
O -3.410 5.781 -1.550
C 0.560 0.764 0.331
H 2.349 -0.628 1.842
N 0.900 1.715 -2.314
H 0.971 -4.508 -1.166
C -0.383 -3.881 0.928
C 1.491 0.218 -0.510
C 1.078 -2.225 1.282
O 2.354 -0.789 -0.231
C -0.806 -3.207 2.045
H 3.514 -5.961 0.840
N -0.759 3.285 -2.016
H -1.405 2.136 1.616
C 0.122 -2.156 2.268
H 2.361 0.288 -2.478
H 0.093 -1.426 3.060
H 2.034 -5.288 1.560
C -0.033 2.275 -1.491
C -0.233 1.828 -0.167
C -1.229 2.466 0.598
N 0.759 -3.283 0.462
C -1.692 3.880 -1.279
B -2.411 5.032 -2.094
H -3.094 3.730 1.868
H -2.830 5.237 0.978
H -1.684 -3.434 2.625
H -1.290 4.626 -3.556
H 3.196 -2.000 1.104
C -3.035 4.173 0.876
O 2.767 -4.377 -0.160
C 2.294 -1.394 1.066
H 1.881 -2.971 -1.260
O -1.998 5.257 -3.363

COCn1cncc1[Si](C)(C)CC(F)(F)F, C9H15F3N2OSi

Rotational constants (GHz): 0.714, 0.316, 0.271

31
COCn1cncc1[Si](C)(C)CC(F)(F)F C9H15F3N2OSi
H -2.299 1.280 -0.174
H -2.064 -0.223 2.086
F -0.551 -3.558 -0.009
C 0.776 -1.647 -0.380
F 1.155 -3.787 -1.300
C 1.504 1.994 0.892
F 1.439 -3.566 0.821
H 1.815 -1.388 -0.587
C 0.706 -3.131 -0.218
H -0.555 -0.014 -3.541
Si 0.160 -0.592 1.068
C 0.437 1.180 0.573
N 1.412 3.227 0.295
H 2.338 1.750 1.529
C -0.602 0.871 -2.915
C -1.636 -0.954 1.398
N -0.338 1.977 -0.261
O -1.408 0.537 -1.796
H 0.186 -1.388 -1.260
H 0.407 1.153 -2.606
H 2.261 -0.725 2.373
H -2.219 -0.953 0.477
H 0.905 -0.226 3.387
C 0.295 3.173 -0.389
H -1.940 2.498 -1.428
H -1.049 1.692 -3.480
H -0.116 3.970 -0.988
C -1.572 1.606 -0.912
H 1.091 -1.921 2.920
C 1.203 -0.893 2.578
H -1.741 -1.942 1.848

COCn1nnnc1C#N, C4H5N5O

Rotational constants (GHz): 1.776, 1.330, 0.853

15
COCn1nnnc1C#N C4H5N5O
H -1.341 -2.158 -1.744
H -1.409 0.459 1.281
O -1.270 -0.930 -0.146
N 0.940 -0.890 3.277
H -1.551 1.103 -0.389
C -1.056 -1.133 -1.539
N 0.358 0.734 0.238
H -0.009 -0.984 -1.805
N 2.176 1.492 -0.536
N 2.491 0.877 0.629
C 1.349 0.410 1.088
H -1.675 -0.451 -2.125
C 1.148 -0.311 2.297
N 0.910 1.409 -0.780
C -1.060 0.373 0.256

CON(C#N)CC(=O)c1nnn[nH]1, C5H6N6O2

Rotational constants (GHz): 1.942, 0.405, 0.353

19
CON(C#N)CC(=O)c1nnn[nH]1 C5H6N6O2
O 1.506 -1.174 -0.982
C 2.852 -0.798 -0.690
H -1.065 3.414 0.438
N -1.777 2.723 0.272
N 0.877 -3.896 0.765
H -1.097 -1.232 0.982
C -0.483 -0.838 0.171
C -0.385 0.662 0.313
N -3.703 1.946 -0.079
H 3.376 -1.615 -0.197
C 0.831 -2.770 0.492
H -0.987 -1.080 -0.768
H 2.865 0.096 -0.072
N 0.835 -1.435 0.247
C -1.664 1.392 0.176
O 0.636 1.271 0.526
N -3.061 3.054 0.109
H 3.302 -0.607 -1.660
N -2.857 0.886 -0.043

CON(C(=O)OC(F)(F)F)c1ccoc1C#N, C8H5F3N2O4

Rotational constants (GHz): 0.981, 0.275, 0.228

22
CON(C(=O)OC(F)(F)F)c1ccoc1C#N C8H5F3N2O4
C -3.140 1.402 0.571
C -1.259 0.351 0.067
O -3.489 0.204 0.059
H 0.607 -3.133 -0.507
H 1.568 -2.076 0.569
H -1.242 2.410 0.960
C -2.328 -0.444 -0.253
H -3.952 2.041 0.861
C 0.594 -2.243 0.113
F 3.678 1.397 0.949
H -0.181 -2.333 0.872
C -1.794 1.560 0.610
N -2.556 -2.833 -1.178
C 1.107 0.899 0.011
O 0.284 -1.175 -0.793
F 4.395 0.259 -0.723
C 3.420 1.038 -0.296
N 0.079 0.000 -0.095
F 3.372 2.117 -1.054
O 1.012 2.017 0.423
C -2.447 -1.751 -0.778
O 2.271 0.292 -0.388